# Proton affinities (calculated, gas phase, 298.15 K, from a machine-learned potential, ±0.02 eV)

## CP(C)COP(=O)(O)O

ion formed: atom | proton affinity (eV)
C[PH+](C)COP(=O)(O)O: P | 9.788
CP(C)COP(O)(O)=[OH+]: O | 9.173
CP(C)C[OH+]P(=O)(O)O: O | 7.913

## SC=Cc1cccs1

[SH2+]C=Cc1cccs1: S | 8.309

## O=C(Br)c1nnon1

O=C(Br)c1non[nH+]1: N | 7.391
[OH+]=C(Br)c1nnon1: O | 7.258
O=C(Br)c1nno[nH+]1: N | 7.163
O=C(Br)c1n[nH+]on1: N | 6.864

## NCc1ccnc(N)c1

NCc1cc[nH+]c(N)c1: N | 10.090
Nc1cc(C[NH3+])ccn1: N | 9.455
NCc1ccnc([NH3+])c1: N | 9.248